Heats of reaction (calculated, isolated molecules, 298.15 K, from a machine-learned potential, ±0.6 kcal/mol):

reaction,type,reaction enthalpy (kcal/mol),ΔG (kcal/mol)
CC=CC(=O)CCl + ClCl (chlorine) → CC=CC(=O)C(Cl)Cl + Cl (hydrogen chloride),chlorination of a saturated carbon,-26.1,-25.2